**Reaction energies (computed, isolated molecules, 298.15 K, ±0.02 to 0.04 eV)**

reaction,ΔH (eV),ΔG (eV)
CC(C)c1cc(CO)no1 + O[N+](=O)[O-] ⇌ CC(C)c1onc(CO)c1[N+](=O)[O-] + O,-1.183,-1.079
CC(C)c1cc(CO)no1 + C ⇌ CO + Cc1cc(C(C)C)on1,0.172,0.083
CNC(=O)CS + C ⇌ CCS + CNC=O,0.376,0.287
CNC(=O)CS + C ⇌ CNC(C)=O + CS,0.155,0.037
CC(=O)Oc1cc(Cc2ccccc2)on1 + ClCl ⇌ O=C(CCl)Oc1cc(Cc2ccccc2)on1 + Cl,-0.967,-0.926
CC(=O)Oc1cc(Cc2ccccc2)on1 + O[N+](=O)[O-] ⇌ CC(=O)Oc1cc(Cc2cccc([N+](=O)[O-])c2)on1 + O,-1.296,-1.215
CC(=O)Cc1cccnc1 + O ⇌ CC(O)(O)Cc1cccnc1,-0.307,0.228
CC(=O)Cc1cccnc1 + CN ⇌ CN=C(C)Cc1cccnc1 + O,-0.040,0.004
C=CCC(C)COC + ClCl ⇌ C=CCC(CCl)COC + Cl,-1.258,-1.242
C=CCC(C)COC + Cl ⇌ COCC(C)CC(C)Cl,-0.795,-0.311
O=C1CC(CO)CN1O + C ⇌ CC1CC(=O)N(O)C1 + CO,0.242,0.164
O=C1CC(CO)CN1O ⇌ C=C1CC(=O)N(O)C1 + O,0.381,-0.104